# Heats of reaction (calculated, isolated molecules, 298.15 K, from a machine-learned potential, ±3 kJ/mol)

| reaction | reaction enthalpy (kJ/mol) | ΔG (kJ/mol) | log10 K |
| --- | --- | --- | --- |
| CSCC(O)C(O)c1ccccc1 + ClCl (chlorine) = CSCC(O)(Cl)C(O)c1ccccc1 + Cl (hydrogen chloride) | -135.3 | -130.9 | 22.9 |
| CSCC(O)C(O)c1ccccc1 + C (methane) = CSCC(C)O + OCc1ccccc1 (benzyl alcohol) | 36.1 | 21.4 | -3.8 |
| CSCC(O)C(O)c1ccccc1 = CSCC(=O)C(O)c1ccccc1 + [H][H] (hydrogen) | 69.8 | 31.4 | -5.5 |
| CSCC(O)C(O)c1ccccc1 = CSCC=C(O)c1ccccc1 + O (water) | 24.5 | -23.9 | 4.2 |